**Isomers of C7H11NO5, computed (gas phase, 298.15 K, ±0.2 kcal/mol)**

isomer                  enthalpy above the lowest of these (kcal/mol)
O=C(O)C/C=N/OC(=O)CCCO  0.0
O=C(O)C/C=N\OC(=O)CCCO  0.1